# Calculated conformers (isolated molecules, atoms numbered as in the SMILES, hydrogens last, ±0.1 kcal/mol)

## CCc1coc(OC[C@H]2C[C@@](O)(F)[C@H](Cl)[C@]2(SC)C(=O)O)n1

conformer,shape,relative energy (kcal/mol)
1,C1-C2-C3-C4 -118°; O5-C6-O7-C8 178°; C6-O7-C8-C9 -173°; O7-C8-C9-C10 -56°; C10-C11-O12-H34 -169°,0.00
2,C1-C2-C3-C4 0°; O5-C6-O7-C8 178°; C6-O7-C8-C9 -174°; O7-C8-C9-C10 -57°; C10-C11-O12-H34 -164°,1.72
3,C1-C2-C3-C4 118°; O5-C6-O7-C8 -180°; C6-O7-C8-C9 79°; O7-C8-C9-C10 62°; C10-C11-O12-H34 -69°; hydrogen bond O12-H···O20 2.00 Å,2.76
4,C1-C2-C3-C4 -117°; O5-C6-O7-C8 178°; C6-O7-C8-C9 -176°; O7-C8-C9-C10 -56°; C10-C11-O12-H34 -38°; hydrogen bond O12-H···O20 2.04 Å,2.91
5,C1-C2-C3-C4 116°; O5-C6-O7-C8 174°; C6-O7-C8-C9 -78°; O7-C8-C9-C10 158°; C10-C11-O12-H34 -166°,3.27

## CC(C)c1cccc2cc(CN)[nH]c12

conformer,shape,relative energy (kcal/mol)
1,C1-C2-C4-C5 -117°; C9-C10-C11-N12 -142°; C10-C11-N12-H28 -172°,0.00
2,C1-C2-C4-C5 62°; C9-C10-C11-N12 141°; C10-C11-N12-H28 -70°,0.17
3,C1-C2-C4-C5 -117°; C9-C10-C11-N12 -1°; C10-C11-N12-H28 58°,2.23
4,C1-C2-C4-C5 -118°; C9-C10-C11-N12 106°; C10-C11-N12-H28 63°,2.31
5,C1-C2-C4-C5 61°; C9-C10-C11-N12 -103°; C10-C11-N12-H28 56°,2.39

## c1ccc(CCc2ccncn2)cc1

conformer,shape,relative energy (kcal/mol)
1,C3-C4-C5-C6 -96°; C4-C5-C6-C7 61°; C5-C6-C7-C8 -106°,0.00
2,C3-C4-C5-C6 78°; C4-C5-C6-C7 62°; C5-C6-C7-C8 -99°,0.04
3,C3-C4-C5-C6 99°; C4-C5-C6-C7 177°; C5-C6-C7-C8 112°,1.02
4,C3-C4-C5-C6 -84°; C4-C5-C6-C7 -61°; C5-C6-C7-C8 -73°,1.73
5,C3-C4-C5-C6 -84°; C4-C5-C6-C7 180°; C5-C6-C7-C8 173°,1.89